Computed electron affinities of radicals (gas phase, 298.15 K, ±1.9 kJ/mol):

radical: anion | electron affinity (kJ/mol)
CSC(C)(C)CC[NH]: CSC(C)(C)CC[NH-] | 100.8
CSC(C)(C)CC[O]: CSC(C)(C)CC[O-] | 210.7
CSC(C)(C)C[S]: CSC(C)(C)C[S-] | 216.9
CSCC(C)(C)C[O]: CSCC(C)(C)C[O-] | 217.4